## Enthalpies of isomers of C10H9ClO2, calculated (gas phase, 298.15 K, machine-learned potential, ±0.2 kcal/mol)

isomer	relative enthalpy (kcal/mol)
O=C(O)c1cccc(/C=C\CCl)c1	1.4
O=C(O)c1cccc(/C=C/CCl)c1	0.0